Calculated conformers of CC#CC/C(O)=C/NC(C)=O (isolated molecules, atoms numbered as in the SMILES, hydrogens last, ±0.1 kcal/mol):

conformer	shape	relative energy (kcal/mol)
1	C3-C4-C5-O6 -174°; C4-C5-O6-H17 -155°; C5-C7-N8-C9 -32°; C7-N8-C9-C10 -177°; hydrogen bond O6-H···O11 1.66 Å	0.00
2	C3-C4-C5-O6 -177°; C4-C5-O6-H17 -154°; C5-C7-N8-C9 -34°; C7-N8-C9-C10 -176°; hydrogen bond O6-H···O11 1.66 Å	0.01
3	C3-C4-C5-O6 -176°; C4-C5-O6-H17 -154°; C5-C7-N8-C9 -34°; C7-N8-C9-C10 -176°; hydrogen bond O6-H···O11 1.66 Å	0.03
4	C3-C4-C5-O6 -47°; C4-C5-O6-H17 28°; C5-C7-N8-C9 179°; C7-N8-C9-C10 -180°	2.13
5	C3-C4-C5-O6 65°; C4-C5-O6-H17 178°; C5-C7-N8-C9 3°; C7-N8-C9-C10 -179°; hydrogen bond O6-H···O11 1.65 Å	2.48